# Effects of one substituent (calculated, gas phase, 298.15 K, machine-learned potential, ±2 kJ/mol)

## Bond dissociation enthalpy

| substituent | molecule | product | bond dissociation enthalpy (kJ/mol) |
| --- | --- | --- | --- |
| methoxy | CCCc1cccc(OC)c1 | CC[CH]c1cccc(OC)c1 + [H] | 368 |
| dimethoxyphosphoryl | CCCc1cccc(P(=O)(OC)OC)c1 | CC[CH]c1cccc(P(=O)(OC)OC)c1 + [H] | 370 |
| oxiranyl | CCCc1cccc(C2CO2)c1 | CC[CH]c1cccc(C2CO2)c1 + [H] | 369 |
| acetoxy | CCCc1cccc(OC(C)=O)c1 | CC[CH]c1cccc(OC(C)=O)c1 + [H] | 369 |
| cyclopropyl | CCCc1cccc(C2CC2)c1 | CC[CH]c1cccc(C2CC2)c1 + [H] | 369 |
| methylthio | CCCc1cccc(SC)c1 | CC[CH]c1cccc(SC)c1 + [H] | 368 |
| methylsulfonyl | CCCc1cccc(S(C)(=O)=O)c1 | CC[CH]c1cccc(S(C)(=O)=O)c1 + [H] | 369 |
| azidocarbonyl | CCCc1cccc(C(=O)N=[N+]=[N-])c1 | CC[CH]c1cccc(C(=O)N=[N+]=[N-])c1 + [H] | 369 |
| nitrosooxy | CCCc1cccc(ON=O)c1 | CC[CH]c1cccc(ON=O)c1 + [H] | 370 |
| bromo | CCCc1cccc(Br)c1 | CC[CH]c1cccc(Br)c1 + [H] | 369 |
| vinyl | C=Cc1cccc(CCC)c1 | C=Cc1cccc([CH]CC)c1 + [H] | 369 |
| acetamido | CCCc1cccc(NC(C)=O)c1 | CC[CH]c1cccc(NC(C)=O)c1 + [H] | 368 |

## Deprotonation enthalpy

| substituent | molecule | product | deprotonation enthalpy (kJ/mol) |
| --- | --- | --- | --- |
| methylsulfonyl | CS(=O)(=O)CNC(=O)c1cccc(C(F)(F)F)c1 | CS(=O)(=O)[CH-]NC(=O)c1cccc(C(F)(F)F)c1 | 1481 |
| methoxycarbonyl | COC(=O)CNC(=O)c1cccc(C(F)(F)F)c1 | COC(=O)[CH-]NC(=O)c1cccc(C(F)(F)F)c1 | 1472 |
| acetyl | CC(=O)CNC(=O)c1cccc(C(F)(F)F)c1 | CC(=O)[CH-]NC(=O)c1cccc(C(F)(F)F)c1 | 1444 |
| nitro | O=C(NC[N+](=O)[O-])c1cccc(C(F)(F)F)c1 | O=C(N[CH-][N+](=O)[O-])c1cccc(C(F)(F)F)c1 | 1413 |
| cyano | N#CCNC(=O)c1cccc(C(F)(F)F)c1 | N#C[CH-]NC(=O)c1cccc(C(F)(F)F)c1 | 1479 |
| carbamoyl | NC(=O)CNC(=O)c1cccc(C(F)(F)F)c1 | NC(=O)[CH-]NC(=O)c1cccc(C(F)(F)F)c1 | 1481 |
| carboxy | O=C(O)CNC(=O)c1cccc(C(F)(F)F)c1 | O=C(O)[CH-]NC(=O)c1cccc(C(F)(F)F)c1 | 1459 |
| formyl | O=CCNC(=O)c1cccc(C(F)(F)F)c1 | O=C[CH-]NC(=O)c1cccc(C(F)(F)F)c1 | 1432 |

## Proton affinity

| substituent | molecule | product | proton affinity (kJ/mol) |
| --- | --- | --- | --- |
| chloro | COCNC(=O)OCCl | COCNC(=[OH+])OCCl | 832 |
| benzyl | COCNC(=O)OCCc1ccccc1 | COCNC(=[OH+])OCCc1ccccc1 | 892 |
| cyclopropyl | COCNC(=O)OCC1CC1 | COCNC(=[OH+])OCC1CC1 | 893 |
| mercapto | COCNC(=O)OCS | COCNC(=[OH+])OCS | 868 |
| acetoxy | COCNC(=O)OCOC(C)=O | COCNC(=[OH+])OCOC(C)=O | 891 |
| formyl | COCNC(=O)OCC=O | COCNC(=[OH+])OCC=O | 879 |
| ethynyl | C#CCOC(=O)NCOC | C#CCOC(=[OH+])NCOC | 857 |
| trifluoromethyl | COCNC(=O)OCC(F)(F)F | COCNC(=[OH+])OCC(F)(F)F | 851 |
| H | COCNC(=O)OC | COCNC(=[OH+])OC | 852 |
| nitro | COCNC(=O)OC[N+](=O)[O-] | COCNC(=[OH+])OC[N+](=O)[O-] | 835 |
| acetamido | COCNC(=O)OCNC(C)=O | COCNC(=[OH+])OCNC(C)=O | 921 |
| methoxy | COCNC(=O)OCOC | COCNC(=[OH+])OCOC | 885 |